Molecules relaxed and distorted, computed positions (Å). Atoms in the order of the SMILES, hydrogens last

**CO[C@@H](O)CC(F)F**

Relaxed:
Positions:
C1 1.511 1.467 -1.049
O2 0.722 0.824 -0.061
C3 -0.393 0.167 -0.600
O4 -0.035 -0.882 -1.453
C5 -1.244 -0.275 0.580
C6 -0.465 -1.049 1.607
F7 0.042 -2.196 1.048
F8 -1.290 -1.442 2.610
H9 0.911 2.191 -1.605
H10 1.933 0.744 -1.745
H11 2.308 1.985 -0.526
H12 -0.957 0.857 -1.233
H13 0.306 -1.602 -0.914
H14 -2.068 -0.893 0.228
H15 -1.650 0.606 1.075
H16 0.369 -0.503 2.037

26.1 kcal/mol higher:
Positions:
C1 1.555 1.465 -1.048
O2 0.748 0.806 -0.095
C3 -0.296 0.121 -0.547
O4 -0.078 -0.860 -1.563
C5 -1.266 -0.415 0.568
C6 -0.493 -1.039 1.620
F7 0.205 -2.128 1.039
F8 -1.445 -1.515 2.472
H9 0.840 2.186 -1.586
H10 1.995 0.767 -1.723
H11 2.406 1.897 -0.498
H12 -0.975 0.878 -1.207
H13 0.309 -1.573 -1.029
H14 -2.056 -1.082 0.226
H15 -1.693 0.543 1.009
H16 0.381 -0.469 1.999

**C=CCC[C@@H](N)Oc1ccccc1**

44.7 kcal/mol higher:
Positions:
C1 2.297 1.955 3.701
C2 2.630 1.788 2.381
C3 1.915 0.969 1.341
C4 0.628 0.227 1.893
C5 -0.120 -0.575 0.900
N6 -1.198 -1.294 1.395
O7 -0.446 0.275 -0.221
C8 -0.834 -0.293 -1.399
C9 -0.844 -1.624 -1.647
C10 -1.224 -1.966 -2.983
C11 -1.732 -1.125 -3.952
C12 -1.780 0.146 -3.659
C13 -1.341 0.637 -2.286
H14 2.964 2.624 4.205
H15 1.488 1.483 4.077
H16 3.488 2.218 2.003
H17 1.625 1.595 0.501
H18 2.495 0.232 0.886
H19 -0.099 1.010 2.234
H20 0.802 -0.399 2.744
H21 0.605 -1.302 0.506
H22 -1.812 -0.597 1.883
H23 -1.687 -1.834 0.804
H24 -0.457 -2.381 -0.994
H25 -1.339 -3.165 -3.155
H26 -2.043 -1.492 -4.844
H27 -2.183 0.881 -4.275
H28 -1.368 1.715 -2.020

Relaxed:
Positions:
C1 2.282 1.950 3.623
C2 2.592 1.790 2.337
C3 1.841 0.955 1.343
C4 0.605 0.269 1.894
C5 -0.098 -0.594 0.868
N6 -1.210 -1.271 1.465
O7 -0.464 0.293 -0.203
C8 -0.877 -0.249 -1.381
C9 -0.844 -1.608 -1.690
C10 -1.277 -2.038 -2.944
C11 -1.744 -1.135 -3.887
C12 -1.778 0.222 -3.568
C13 -1.351 0.663 -2.326
H14 2.887 2.577 4.263
H15 1.428 1.467 4.074
H16 3.463 2.304 1.947
H17 1.559 1.584 0.496
H18 2.524 0.203 0.935
H19 -0.108 1.014 2.259
H20 0.864 -0.374 2.735
H21 0.595 -1.339 0.472
H22 -1.851 -0.600 1.865
H23 -1.721 -1.821 0.789
H24 -0.480 -2.339 -0.984
H25 -1.246 -3.093 -3.175
H26 -2.081 -1.479 -4.854
H27 -2.140 0.939 -4.291
H28 -1.370 1.711 -2.065

**C=C[C@@H](OC/C=C\[C@@H]1CO1)C1CC1**

Relaxed:
Positions:
C1 1.031 1.361 2.682
C2 1.192 0.302 1.891
C3 0.126 -0.726 1.642
O4 -0.155 -0.835 0.254
C5 -0.829 0.299 -0.261
C6 -1.126 0.031 -1.698
C7 -0.947 0.878 -2.715
C8 -0.405 2.244 -2.625
C9 -0.885 3.293 -3.530
O10 0.374 2.665 -3.757
C11 0.566 -2.083 2.133
C12 1.400 -2.970 1.256
C13 -0.029 -3.335 1.562
H14 0.090 1.543 3.187
H15 1.830 2.068 2.853
H16 2.135 0.125 1.387
H17 -0.789 -0.427 2.171
H18 -1.763 0.448 0.297
H19 -0.223 1.198 -0.130
H20 -1.536 -0.951 -1.902
H21 -1.216 0.566 -3.717
H22 0.009 2.560 -1.676
H23 -0.835 4.327 -3.217
H24 -1.654 3.047 -4.252
H25 0.797 -2.093 3.190
H26 1.606 -2.618 0.257
H27 2.186 -3.546 1.721
H28 -0.212 -4.156 2.237
H29 -0.740 -3.216 0.760

11.9 kcal/mol higher:
Positions:
C1 1.038 1.341 2.659
C2 1.190 0.298 1.876
C3 0.148 -0.768 1.657
O4 -0.125 -0.815 0.277
C5 -0.828 0.303 -0.271
C6 -1.151 -0.015 -1.708
C7 -0.967 0.885 -2.748
C8 -0.388 2.247 -2.623
C9 -0.907 3.258 -3.533
O10 0.399 2.621 -3.729
C11 0.555 -2.096 2.113
C12 1.395 -2.997 1.269
C13 -0.050 -3.337 1.569
H14 0.083 1.565 3.152
H15 1.853 2.064 2.809
H16 2.164 0.120 1.398
H17 -0.780 -0.447 2.143
H18 -1.753 0.459 0.303
H19 -0.224 1.170 -0.109
H20 -1.522 -0.983 -1.900
H21 -1.189 0.573 -3.693
H22 0.024 2.526 -1.660
H23 -0.832 4.314 -3.187
H24 -1.665 3.027 -4.253
H25 0.783 -2.091 3.197
H26 1.638 -2.603 0.242
H27 2.171 -3.521 1.716
H28 -0.207 -4.184 2.255
H29 -0.735 -3.224 0.766

**CC(=O)OCC(=O)C(=O)CC1CC1**

3.8 kcal/mol higher:
Positions:
C1 -3.016 -0.489 3.381
C2 -2.773 -0.357 1.912
O3 -3.199 0.511 1.197
O4 -1.995 -1.368 1.458
C5 -1.647 -1.263 0.091
C6 -0.609 -0.182 -0.120
O7 -0.137 0.471 0.777
C8 -0.176 0.024 -1.578
O9 -0.693 -0.664 -2.429
C10 0.908 1.027 -1.850
C11 2.252 0.331 -1.803
C12 3.473 1.126 -1.448
C13 2.930 0.115 -0.479
H14 -2.068 -0.391 3.907
H15 -3.702 0.286 3.704
H16 -3.421 -1.474 3.604
H17 -2.515 -1.053 -0.531
H18 -1.232 -2.224 -0.204
H19 0.879 1.815 -1.098
H20 0.732 1.453 -2.837
H21 2.391 -0.523 -2.618
H22 3.331 2.171 -1.213
H23 4.392 0.896 -1.964
H24 3.486 -0.799 -0.338
H25 2.422 0.485 0.399

Relaxed:
Positions:
C1 -3.016 -0.489 3.381
C2 -2.773 -0.357 1.912
O3 -3.199 0.511 1.197
O4 -1.995 -1.368 1.458
C5 -1.647 -1.263 0.091
C6 -0.609 -0.182 -0.120
O7 -0.137 0.471 0.777
C8 -0.176 0.024 -1.578
O9 -0.693 -0.664 -2.429
C10 0.908 1.027 -1.850
C11 2.252 0.331 -1.803
C12 3.473 1.126 -1.448
C13 2.930 0.115 -0.479
H14 -2.068 -0.391 3.907
H15 -3.702 0.286 3.704
H16 -3.421 -1.474 3.604
H17 -2.515 -1.053 -0.531
H18 -1.232 -2.224 -0.204
H19 0.879 1.815 -1.098
H20 0.732 1.453 -2.837
H21 2.379 -0.446 -2.545
H22 3.331 2.171 -1.213
H23 4.392 0.896 -1.964
H24 3.486 -0.799 -0.338
H25 2.422 0.485 0.399

**CC(=O)NCN(C=O)CO**

7.6 kcal/mol higher:
Positions:
C1 1.092 -2.586 0.836
C2 1.078 -1.234 0.179
O3 1.333 -1.091 -1.013
N4 0.764 -0.185 0.973
C5 0.529 1.128 0.509
N6 -0.689 1.379 -0.177
C7 -1.764 1.360 0.651
O8 -1.684 1.213 1.857
C9 -0.855 1.303 -1.614
O10 -0.987 0.004 -2.107
H11 1.072 -2.527 1.922
H12 0.223 -3.143 0.491
H13 1.982 -3.120 0.512
H14 0.373 -0.356 1.884
H15 1.369 1.301 -0.322
H16 0.734 1.846 1.252
H17 -2.720 1.500 0.130
H18 -0.007 1.820 -2.067
H19 -1.771 1.831 -1.870
H20 -0.147 -0.456 -1.951

Relaxed:
Positions:
C1 1.092 -2.586 0.836
C2 1.078 -1.234 0.179
O3 1.333 -1.091 -1.013
N4 0.764 -0.185 0.973
C5 0.605 1.143 0.434
N6 -0.689 1.379 -0.177
C7 -1.764 1.360 0.651
O8 -1.684 1.213 1.857
C9 -0.855 1.303 -1.614
O10 -0.987 0.004 -2.107
H11 1.072 -2.527 1.922
H12 0.223 -3.143 0.491
H13 1.982 -3.120 0.512
H14 0.373 -0.356 1.884
H15 1.369 1.301 -0.322
H16 0.734 1.846 1.252
H17 -2.720 1.500 0.130
H18 -0.007 1.820 -2.067
H19 -1.771 1.831 -1.870
H20 -0.147 -0.456 -1.951

**O=C(O)[C@@H]1OCOO1**

Relaxed:
Positions:
O1 0.538 1.667 -0.977
C2 -0.473 1.160 -0.588
O3 -1.702 1.454 -1.046
C4 -0.569 0.080 0.493
O5 0.633 -0.042 1.182
C6 1.280 -1.163 0.600
O7 0.548 -1.460 -0.567
O8 -0.804 -1.177 -0.100
H9 -1.592 2.107 -1.749
H10 -1.399 0.272 1.169
H11 1.253 -1.994 1.304
H12 2.286 -0.907 0.281

3.6 kcal/mol higher:
Positions:
O1 0.526 1.664 -0.980
C2 -0.482 1.162 -0.598
O3 -1.663 1.447 -1.058
C4 -0.550 0.117 0.511
O5 0.618 -0.046 1.168
C6 1.276 -1.158 0.596
O7 0.556 -1.449 -0.559
O8 -0.788 -1.176 -0.109
H9 -1.628 2.104 -1.754
H10 -1.361 0.287 1.158
H11 1.234 -1.976 1.297
H12 2.307 -0.925 0.276